Computed geometry and vibrations of CC(=O)N[C@H]1COC(=O)[C@@H]1N(C)C, C8H14N2O3 (gas phase, Å, at the energy minimum)

Harmonic vibrations (cm^-1): 35, 49, 62, 85, 110, 126, 173, 203, 219, 235, 242, 266, 328, 378, 400, 457, 511, 516, 534, 575, 631, 636, 705, 725, 868, 909, 950, 977, 1011, 1050, 1061, 1070, 1085, 1092, 1122, 1151, 1164, 1198, 1200, 1214, 1250, 1266, 1292, 1326, 1347, 1360, 1396, 1406, 1433, 1446, 1477, 1479, 1492, 1494, 1506, 1517, 1529, 1532, 1538, 1751, 1844, 3004, 3010, 3014, 3043, 3058, 3068, 3089, 3097, 3121, 3132, 3138, 3158, 3190, 3607
Zero-point energy: 596.5 kJ/mol
Entropy at 298.15 K (vibrations below 60 cm^-1 counted as 60): 491.1 J/(mol K)
Rotational constants (GHz): 1.294, 0.527, 0.416

27
CC(=O)N[C@H]1COC(=O)[C@@H]1N(C)C C8H14N2O3
C 0.818 -1.757 1.128
H 0.103 0.773 1.471
N -1.433 0.984 0.117
O 2.498 -1.863 -1.263
C 2.361 -0.654 -1.308
H 4.279 -0.079 -2.005
H 3.150 1.288 -1.884
H 1.094 -2.730 0.746
C 0.347 -0.780 0.055
H -0.236 -1.338 -0.682
C -0.553 0.128 0.874
H -2.515 2.755 0.282
C -2.501 0.267 -0.569
O -2.197 -0.771 2.463
C 3.248 0.236 -2.139
H 1.642 -1.334 1.704
H -3.191 -0.227 0.124
H -1.163 2.608 1.407
H -3.062 0.981 -1.169
N 1.390 -0.021 -0.587
O -0.332 -1.922 1.989
C -1.164 -0.864 1.866
H 2.989 0.098 -3.188
H -2.662 1.706 1.708
C -1.979 2.065 0.932
H -2.085 -0.477 -1.245
H 1.155 0.929 -0.825